## Proton affinities (calculated, isolated molecules, 298.15 K, machine-learned potential, ±3 kJ/mol)

### CCOc1occc1C(=O)c1ccc2ccncc2c1

ion formed: atom; proton affinity (kJ/mol)
CCOc1occc1C(=O)c1ccc2cc[nH+]cc2c1: N; 961.9
CCOc1occc1C(=[OH+])c1ccc2ccncc2c1: O; 934.6

### C=CCNS(=O)(=O)COC

C=CCNS(=O)(=[OH+])COC: O; 815.1
C=CCNS(=O)(=O)C[OH+]C: O; 799.3

### O=C(O)CSSCc1ccc([N+](=O)[O-])cc1

O=[N+]([O-])c1ccc(CSSCC(O)=[OH+])cc1: O; 820.6
O=C(O)CS[SH+]Cc1ccc([N+](=O)[O-])cc1: S; 804.5
O=C(O)C[SH+]SCc1ccc([N+](=O)[O-])cc1: S; 793.5

### NC(O)c1cccc(CCn2c(Cl)ccc2Cl)c1CCO

[NH3+]C(O)c1cccc(CCn2c(Cl)ccc2Cl)c1CCO: N; 973.8